## Conformers (calculated, isolated molecules, atoms numbered as in the SMILES, hydrogens last, machine-learned potential, ±0.004 eV)

### CC(=O)N[C@H]1CCC[C@H]2NCCC[C@@H]2S1

conformer,shape,relative energy (eV)
1,C1-C2-N4-C5 174°; C2-N4-C5-C6 80°; C8 on C9 equatorial; S15 on C14 equatorial,0.000
2,C1-C2-N4-C5 -175°; C2-N4-C5-C6 -67°; C8 on C9 equatorial; S15 on C14 equatorial,0.012
3,C1-C2-N4-C5 171°; C2-N4-C5-C6 77°; C8 on C9 equatorial; S15 on C14 equatorial,0.050
4,C1-C2-N4-C5 -16°; C2-N4-C5-C6 163°; C8 on C9 equatorial; S15 on C14 equatorial,0.079
5,C1-C2-N4-C5 -13°; C2-N4-C5-C6 163°; C8 on C9 equatorial; S15 on C14 equatorial,0.082

### CC(=O)N[C@H]1CCC[C@@H]2NCCC[C@H]2S1

conformer,shape,relative energy (eV)
1,C1-C2-N4-C5 -180°; C2-N4-C5-C6 86°; C8 on C9 equatorial; S15 on C14 equatorial,0.000
2,C1-C2-N4-C5 176°; C2-N4-C5-C6 139°; C8 on C9 equatorial; S15 on C14 equatorial,0.012
3,C1-C2-N4-C5 177°; C2-N4-C5-C6 138°; C8 on C9 equatorial; S15 on C14 equatorial,0.016
4,C1-C2-N4-C5 -179°; C2-N4-C5-C6 83°; C8 on C9 equatorial; S15 on C14 equatorial,0.020
5,C1-C2-N4-C5 -15°; C2-N4-C5-C6 154°; C8 on C9 equatorial; S15 on C14 equatorial,0.117

### CC(=O)N[C@H]1CCC[C@@H]2NCCC[C@@H]2S1

conformer,shape,relative energy (eV)
1,C1-C2-N4-C5 177°; C2-N4-C5-C6 85°; C8 on C9 equatorial; S15 on C14 axial,0.000
2,C1-C2-N4-C5 170°; C2-N4-C5-C6 75°; C8 on C9 equatorial; S15 on C14 axial,0.014
3,C1-C2-N4-C5 -12°; C2-N4-C5-C6 162°; C8 on C9 equatorial; S15 on C14 axial,0.047
4,C1-C2-N4-C5 177°; C2-N4-C5-C6 83°; C8 on C9 equatorial; S15 on C14 axial,0.061
5,C1-C2-N4-C5 -16°; C2-N4-C5-C6 157°; C8 on C9 equatorial; S15 on C14 axial,0.112

### CC(=O)N[C@H]1CCC[C@@H]2OCC[C@H]2C1

conformer,shape,relative energy (eV)
1,C1-C2-N4-C5 -176°; C2-N4-C5-C6 77°,0.000
2,C1-C2-N4-C5 176°; C2-N4-C5-C6 155°,0.009
3,C1-C2-N4-C5 178°; C2-N4-C5-C6 162°,0.034
4,C1-C2-N4-C5 179°; C2-N4-C5-C6 75°,0.035
5,C1-C2-N4-C5 179°; C2-N4-C5-C6 -62°,0.076

### CC(=O)N[C@H]1CCC[C@@H]2OCC[C@@H]2C1

conformer,shape,relative energy (eV)
1,C1-C2-N4-C5 179°; C2-N4-C5-C6 161°,0.000
2,C1-C2-N4-C5 178°; C2-N4-C5-C6 164°,0.026
3,C1-C2-N4-C5 178°; C2-N4-C5-C6 165°,0.026
4,C1-C2-N4-C5 -179°; C2-N4-C5-C6 79°,0.068

### CC(=O)N[C@H]1CCCC[C@](C(=O)Nc2ccccc2)([N+](=O)[O-])C1

conformer,shape,relative energy (eV)
1,C1-C2-N4-C5 176°; C2-N4-C5-C6 79°; C9-C10-C11-O12 101°; C10-C11-N13-C14 176°; C11-N13-C14-C15 4°; hydrogen bond N13-H···O22 1.96 Å,0.000
2,C1-C2-N4-C5 178°; C2-N4-C5-C6 160°; C9-C10-C11-O12 19°; C10-C11-N13-C14 -176°; C11-N13-C14-C15 172°; hydrogen bond N13-H···O22 2.07 Å,0.050
3,C1-C2-N4-C5 -173°; C2-N4-C5-C6 -71°; C9-C10-C11-O12 104°; C10-C11-N13-C14 178°; C11-N13-C14-C15 -1°; hydrogen bond N13-H···O21 2.13 Å,0.070
4,C1-C2-N4-C5 -178°; C2-N4-C5-C6 82°; C9-C10-C11-O12 31°; C10-C11-N13-C14 -176°; C11-N13-C14-C15 174°; hydrogen bond N13-H···O22 1.95 Å,0.075
5,C1-C2-N4-C5 178°; C2-N4-C5-C6 151°; C9-C10-C11-O12 95°; C10-C11-N13-C14 175°; C11-N13-C14-C15 11°; hydrogen bond N13-H···O22 2.06 Å,0.090